# Conformers, computed (gas phase, atoms numbered as in the SMILES, hydrogens last, ±0.1 kcal/mol)

## O=C(O)[C@@H](NCCO)c1ccccc1

conformer: shape | relative energy (kcal/mol)
- 1: O1-C2-O3-H15 -2°; O1-C2-C4-N5 -28°; C2-C4-N5-C6 -62°; C4-N5-C6-C7 -168°; N5-C6-C7-O8 58°; hydrogen bond O8-H···N5 2.26 Å | 0.00
- 2: O1-C2-O3-H15 0°; O1-C2-C4-N5 137°; C2-C4-N5-C6 -177°; C4-N5-C6-C7 170°; N5-C6-C7-O8 -58°; hydrogen bond O8-H···N5 2.27 Å | 1.59
- 3: O1-C2-O3-H15 -175°; O1-C2-C4-N5 159°; C2-C4-N5-C6 -77°; C4-N5-C6-C7 153°; N5-C6-C7-O8 -60°; hydrogen bond O3-H···N5 1.97 Å | 1.88
- 4: O1-C2-O3-H15 -2°; O1-C2-C4-N5 -19°; C2-C4-N5-C6 -69°; C4-N5-C6-C7 -172°; N5-C6-C7-O8 63° | 2.07

## O=C(O)[C@@H](NCCl)B(O)O

- 1: O1-C2-O3-H11 0°; O1-C2-C4-N5 -174°; C2-C4-N5-C6 -79°; C4-N5-C6-Cl7 -60°; C2-C4-B8-O9 32°; hydrogen bond N5-H···O10 2.24 Å; hydrogen bond O9-H···O1 1.95 Å | 0.00
- 2: O1-C2-O3-H11 0°; O1-C2-C4-N5 -2°; C2-C4-N5-C6 -72°; C4-N5-C6-Cl7 -61°; C2-C4-B8-O9 38° | 1.13
- 3: O1-C2-O3-H11 -2°; O1-C2-C4-N5 170°; C2-C4-N5-C6 -95°; C4-N5-C6-Cl7 60°; C2-C4-B8-O9 38°; hydrogen bond O9-H···O1 2.14 Å; hydrogen bond O10-H···N5 2.23 Å | 2.30

## O=C(O)[C@@H](NCCl)C(F)(F)F

- 1: O1-C2-O3-H12 -2°; O1-C2-C4-N5 143°; C2-C4-N5-C6 -88°; C4-N5-C6-Cl7 62°; C2-C4-C8-F9 -73° | 0.00
- 2: O1-C2-O3-H12 0°; O1-C2-C4-N5 169°; C2-C4-N5-C6 -137°; C4-N5-C6-Cl7 63°; C2-C4-C8-F9 -58° | 0.89
- 3: O1-C2-O3-H12 -179°; O1-C2-C4-N5 155°; C2-C4-N5-C6 -78°; C4-N5-C6-Cl7 -64°; C2-C4-C8-F9 -178°; hydrogen bond O3-H···N5 2.05 Å | 1.50
- 4: O1-C2-O3-H12 -2°; O1-C2-C4-N5 -40°; C2-C4-N5-C6 -168°; C4-N5-C6-Cl7 -85°; C2-C4-C8-F9 -75° | 2.65
- 5: O1-C2-O3-H12 -1°; O1-C2-C4-N5 -39°; C2-C4-N5-C6 -173°; C4-N5-C6-Cl7 71°; C2-C4-C8-F9 169° | 3.47

## O=C(O)[C@@H](NCCl)Oc1ccccc1

- 1: O1-C2-O3-H15 0°; O1-C2-C4-N5 23°; C2-C4-N5-C6 -163°; C4-N5-C6-Cl7 64°; C2-C4-O8-C9 103° | 0.00
- 2: O1-C2-O3-H15 -176°; O1-C2-C4-N5 65°; C2-C4-N5-C6 -173°; C4-N5-C6-Cl7 60°; C2-C4-O8-C9 98° | 0.27
- 3: O1-C2-O3-H15 1°; O1-C2-C4-N5 -75°; C2-C4-N5-C6 -157°; C4-N5-C6-Cl7 -68°; C2-C4-O8-C9 72° | 1.10
- 4: O1-C2-O3-H15 4°; O1-C2-C4-N5 -131°; C2-C4-N5-C6 74°; C4-N5-C6-Cl7 -68°; C2-C4-O8-C9 157° | 1.86
- 5: O1-C2-O3-H15 0°; O1-C2-C4-N5 121°; C2-C4-N5-C6 -175°; C4-N5-C6-Cl7 165°; C2-C4-O8-C9 79° | 2.91